Bond lengths and angles of C[Si](C)(C)[C@H]1CN[C@H]2OC[C@@](Cl)(CO)[C@@H]21, computed (isolated molecules, atoms numbered as in the SMILES, hydrogens last):

bond,length (Å)
C1-Si2,1.869
Si2-C3,1.870
Si2-C4,1.867
Si2-C5,1.883
C5-C6,1.560
C6-N7,1.496
N7-C8,1.432
C8-O9,1.416
O9-C10,1.433
C10-C11,1.569
C11-Cl12,1.809
C11-C13,1.516
C13-O14,1.409
C11-C15,1.515
C15-C5,1.522
C15-C8,1.507
C1-H16,1.091
C1-H17,1.091
C1-H18,1.091
C3-H19,1.091
C3-H20,1.091
C3-H21,1.091
C4-H22,1.090
C4-H23,1.091
C4-H24,1.091
C5-H25,1.096
C6-H26,1.093
C6-H27,1.090
N7-H28,1.008
C8-H29,1.102
C10-H30,1.087
C10-H31,1.090
C13-H32,1.091
C13-H33,1.093
O14-H34,0.961
C15-H35,1.098

angle,value (degrees)
C1-Si2-C3,109.8
C1-Si2-C4,109.3
C1-Si2-C5,108.3
C3-Si2-C4,110.5
C3-Si2-C5,109.2
C4-Si2-C5,109.8
Si2-C5-C6,113.6
Si2-C5-C15,118.7
C6-C5-C15,97.4
C5-C6-N7,107.5
C6-N7-C8,105.6
N7-C8-O9,118.5
N7-C8-C15,103.4
O9-C8-C15,103.1